Binding of pairs of molecules, calculated (isolated molecules, best geometry found, against the relaxed molecules far apart, ±0.4 kJ/mol)

| pair | energy gained on contact (kJ/mol) |
| --- | --- |
| methylamine, CN with ethylene, C=C | 8.4 |

13
CN and C=C, energy gained on contact 8.4 kJ/mol
C -1.50 0.37 0.96
N -0.27 1.05 1.35
H -1.53 0.28 -0.12
H -1.63 -0.62 1.39
H -2.35 0.98 1.25
H 0.53 0.49 1.12
H -0.25 1.18 2.35
C 1.02 -1.25 -1.23
C 1.31 0.01 -1.54
H 1.68 -2.07 -1.50
H 0.12 -1.51 -0.69
H 0.66 0.83 -1.27
H 2.22 0.25 -2.08